Computed bonds broken and formed (gas phase, 298.15 K, bond dissociation enthalpies in kJ/mol, from a machine-learned potential, ±2 kJ/mol)

C=CC(C)CCC(C)C + hydrogen chloride, Cl → CC(C)Cl + C=CC(C)CC
Broken: C-C in C=CC(C)CCC(C)C 364.1, Cl-H in hydrogen chloride, Cl 431.1
Formed: C-Cl in CC(C)Cl 356.8, C-H in C=CC(C)CC 423.6
ΔH = 795.2 - 780.4 = 14.8 kJ/mol